# Calculated tautomers (gas phase, 298.15 K, machine-learned potential, ±1.9 kJ/mol)

tautomer A: tautomer B | ΔH (A to B) (kJ/mol) | ΔG (A to B) (kJ/mol) | B at equilibrium (%)
OC(=CC(F)(F)F)OCCl: O=C(CC(F)(F)F)OCCl | -89.5 | -90.9 | >99